# Geometry (computed, gas phase, Å, at the energy minimum)

## CCC[C@H](F)SC, C5H11FS

18
CCC[C@H](F)SC
H 3.602 -0.948 -0.183
H -0.784 0.949 -0.980
C 3.283 -0.605 -1.163
F 1.225 -0.644 1.094
C 0.776 -0.237 -0.162
H -3.197 1.085 -0.072
H -2.632 1.494 1.545
H -3.657 0.082 1.302
H 0.579 -1.156 -0.719
C -1.606 -0.192 0.657
C -0.475 0.593 0.005
H -1.853 -1.050 0.027
H -0.228 1.471 0.605
S 2.050 0.698 -1.002
H 4.133 -0.176 -1.688
C -2.845 0.665 0.870
H 2.890 -1.436 -1.744
H -1.259 -0.592 1.610

Rotational constants (GHz): 5.385, 0.949, 0.859

## CCC[C@H](F)c1ccc(OC)cc1, C11H15FO

28
CCC[C@H](F)c1ccc(OC)cc1
C -3.187 -2.549 -2.244
C -0.310 0.352 -1.349
H 4.183 0.725 2.160
H 4.085 -0.946 1.609
C 0.695 2.003 0.253
H 3.015 0.588 -0.050
C -1.373 0.670 0.772
H 1.255 2.302 -0.636
H 2.990 -0.364 2.860
C -1.252 -0.621 -1.690
C 2.489 0.328 0.872
C -0.352 1.000 -0.125
H -4.028 -3.234 -2.236
H 0.467 0.601 -2.060
F 0.069 3.158 0.738
C -2.319 -0.283 0.448
H -1.431 1.180 1.725
H 2.299 2.347 1.603
C 3.496 -0.090 1.934
H -2.258 -3.113 -2.346
H -3.117 -0.539 1.130
H -1.190 -1.105 -2.652
O -3.233 -1.859 -1.011
C -2.260 -0.938 -0.786
H 1.834 -0.510 0.630
C 1.649 1.514 1.325
H 1.069 1.245 2.211
H -3.287 -1.862 -3.086

Rotational constants (GHz): 1.387, 0.390, 0.348

## CN(C)[C@H](F)CC(=O)O, C5H10FNO2

19
CN(C)[C@H](F)CC(=O)O
C -1.336 -0.932 1.409
O -1.831 -1.947 0.998
C 0.560 -0.869 -1.396
H 0.380 -0.384 2.541
H 1.453 1.659 -1.740
O -2.067 0.115 1.843
N 0.121 0.346 -0.723
C 0.543 0.493 0.613
H 0.215 -1.749 -0.860
H -0.150 1.447 -2.469
H 0.108 -0.890 -2.385
H 0.158 1.439 0.991
H 0.027 2.412 -1.001
H -2.992 -0.129 1.715
H 0.682 -1.559 1.256
F 1.953 0.591 0.727
C 0.137 -0.658 1.516
H 1.648 -0.914 -1.510
C 0.387 1.529 -1.526

Rotational constants (GHz): 2.367, 1.101, 1.015

## CN(C)[C@H](F)CC(C)(C)C, C8H18FN

28
CN(C)[C@H](F)CC(C)(C)C
H -0.105 -1.114 -3.028
H -0.911 -0.365 1.886
H -2.409 -1.811 -2.199
H 2.198 2.335 0.622
H -0.449 2.115 -0.330
H 2.419 -0.154 0.206
H 0.078 0.509 3.052
H 1.147 -0.827 -1.805
H 1.113 -1.255 0.670
N -0.767 -1.161 -1.007
C 0.663 0.845 1.000
C 0.004 1.122 -0.363
C -1.931 -2.005 -1.233
H 1.972 1.948 2.330
H 0.766 1.163 -1.143
F -1.658 0.769 -1.981
H 0.792 2.959 1.489
C 0.245 -1.389 -2.028
C -0.393 0.576 2.071
H 0.501 -2.447 -2.029
H 2.106 -0.478 1.910
H -2.661 -1.836 -0.444
C -1.113 0.193 -0.795
C 1.452 2.097 1.383
C 1.630 -0.336 0.938
H -1.132 1.378 2.107
H -1.624 -3.049 -1.200
H -1.933 0.219 -0.079

Rotational constants (GHz): 1.987, 0.823, 0.765